## Conformers, computed (gas phase, atoms numbered as in the SMILES, hydrogens last, machine-learned potential, ±0.1 kcal/mol)

### O=[N+]([O-])[C@H]1CSCCC[C@H](Cc2ccc3ccccc3c2)C1

| conformer | shape | energy above the lowest (kcal/mol) |
| --- | --- | --- |
| 1 | O1-N2-C4-C5 146°; C9-C10-C11-C12 60°; C10-C11-C12-C13 -101° | 0.00 |
| 2 | O1-N2-C4-C5 102°; C9-C10-C11-C12 173°; C10-C11-C12-C13 -70° | 0.82 |
| 3 | O1-N2-C4-C5 -31°; C9-C10-C11-C12 174°; C10-C11-C12-C13 -63° | 0.97 |
| 4 | O1-N2-C4-C5 -35°; C9-C10-C11-C12 178°; C10-C11-C12-C13 -58° | 0.99 |
| 5 | O1-N2-C4-C5 146°; C9-C10-C11-C12 64°; C10-C11-C12-C13 68° | 1.31 |

### O=[N+]([O-])[C@H]1CSCCC[C@@H](Cc2ccc3ccccc3c2)C1

| conformer | shape | energy above the lowest (kcal/mol) |
| --- | --- | --- |
| 1 | O1-N2-C4-C5 -48°; C9-C10-C11-C12 -59°; C10-C11-C12-C13 -67° | 0.00 |
| 2 | O1-N2-C4-C5 122°; C9-C10-C11-C12 -173°; C10-C11-C12-C13 -111° | 0.04 |
| 3 | O1-N2-C4-C5 -107°; C9-C10-C11-C12 -171°; C10-C11-C12-C13 70° | 0.88 |
| 4 | O1-N2-C4-C5 -20°; C9-C10-C11-C12 -173°; C10-C11-C12-C13 -100° | 1.08 |
| 5 | O1-N2-C4-C5 -46°; C9-C10-C11-C12 65°; C10-C11-C12-C13 90° | 1.43 |

### O=[N+]([O-])[C@H]1CSc2cc(O[C@H]3C[C@H](Cl)CN3)ccc21

| conformer | shape | energy above the lowest (kcal/mol) |
| --- | --- | --- |
| 1 | O1-N2-C4-C5 172°; C8-C9-O10-C11 175°; C9-O10-C11-C12 177° | 0.00 |
| 2 | O1-N2-C4-C5 -6°; C8-C9-O10-C11 1°; C9-O10-C11-C12 173° | 0.11 |
| 3 | O1-N2-C4-C5 -28°; C8-C9-O10-C11 -3°; C9-O10-C11-C12 175° | 0.71 |
| 4 | O1-N2-C4-C5 170°; C8-C9-O10-C11 174°; C9-O10-C11-C12 84° | 0.79 |
| 5 | O1-N2-C4-C5 172°; C8-C9-O10-C11 180°; C9-O10-C11-C12 80° | 0.79 |

### O=[N+]([O-])[C@H]1CSc2cc(O[C@H]3C[C@@H](Cl)CN3)ccc21

| conformer | shape | energy above the lowest (kcal/mol) |
| --- | --- | --- |
| 1 | O1-N2-C4-C5 -10°; C8-C9-O10-C11 1°; C9-O10-C11-C12 75° | 0.00 |
| 2 | O1-N2-C4-C5 -28°; C8-C9-O10-C11 177°; C9-O10-C11-C12 173° | 0.30 |
| 3 | O1-N2-C4-C5 -26°; C8-C9-O10-C11 173°; C9-O10-C11-C12 78° | 0.58 |
| 4 | O1-N2-C4-C5 169°; C8-C9-O10-C11 12°; C9-O10-C11-C12 165° | 1.31 |
| 5 | O1-N2-C4-C5 165°; C8-C9-O10-C11 179°; C9-O10-C11-C12 174° | 1.54 |